**Geometry and vibrations of C[C@H]1CCN[C@@H](P(C)C)[C@H](/C=N\[C@@H]2C[C@H]2B(O)O)C1, C13H26BN2O2P, calculated (gas phase, Å, at the energy minimum)**

45
C[C@H]1CCN[C@@H](P(C)C)[C@H](/C=N\[C@@H]2C[C@H]2B(O)O)C1 C13H26BN2O2P
C 2.3657 1.1103 2.1554
C 1.9278 0.1007 1.0998
C 2.4338 -1.2892 1.4870
C 2.2278 -2.3809 0.4500
N 0.8402 -2.4950 0.0011
C 0.4920 -1.5126 -1.0193
P -0.6179 -2.1341 -2.3732
C 0.3670 -3.5541 -2.9992
C -1.8813 -3.0465 -1.3986
C -0.1464 -0.2436 -0.4255
C 0.0491 0.9111 -1.3852
N -0.5785 2.0189 -1.4266
C -1.6466 2.2609 -0.5189
C -2.6358 3.2888 -0.9378
C -1.6242 3.6456 0.1317
B -2.0651 3.7419 1.6125
O -1.4402 4.5285 2.5439
O -3.1239 2.9892 2.0310
C 0.4000 0.1206 0.9646
H 3.4480 1.1065 2.2849
H 2.0562 2.1192 1.8827
H 1.9115 0.8701 3.1190
H 2.3790 0.3917 0.1438
H 1.9322 -1.5819 2.4139
H 3.5039 -1.2340 1.7057
H 2.8990 -2.1972 -0.4033
H 2.5170 -3.3375 0.8876
H 0.7018 -3.4265 -0.3634
H 1.4058 -1.2023 -1.5543
H 1.2843 -3.1852 -3.4573
H -0.2103 -4.0625 -3.7709
H 0.6241 -4.2865 -2.2315
H -1.4506 -3.7678 -0.7044
H -2.5325 -3.5732 -2.0958
H -2.4958 -2.3447 -0.8362
H -1.2197 -0.4183 -0.3067
H 0.8518 0.8010 -2.1143
H -2.0103 1.4558 0.1073
H -2.4819 3.7195 -1.9147
H -3.6590 3.1537 -0.6219
H -0.7985 4.2511 -0.2194
H -0.7073 5.0241 2.1796
H -3.2985 3.1120 2.9662
H 0.0310 1.1185 1.2115
H -0.0246 -0.5663 1.6990

Vibrational wavenumbers, cm⁻¹: 15, 26, 38, 42, 56, 63, 113, 118, 122, 160, 163, 173, 185, 194, 217, 235, 250, 266, 274, 305, 317, 340, 358, 378, 403, 420, 433, 484, 506, 513, 518, 529, 571, 620, 658, 679, 683, 727, 727, 772, 777, 818, 823, 838, 859, 873, 885, 896, 914, 928, 940, 954, 961, 967, 987, 994, 1010, 1020, 1026, 1032, 1071, 1073, 1096, 1108, 1119, 1128, 1153, 1173, 1176, 1200, 1205, 1221, 1238, 1264, 1284, 1286, 1302, 1322, 1323, 1335, 1343, 1357, 1379, 1386, 1397, 1406, 1411, 1417, 1419, 1426, 1455, 1462, 1469, 1472, 1475, 1477, 1489, 1493, 1496, 1503, 1504, 1506, 1693, 2916, 2937, 3000, 3017, 3021, 3024, 3027, 3033, 3040, 3063, 3071, 3082, 3085, 3098, 3104, 3109, 3118, 3124, 3126, 3149, 3153, 3160, 3252, 3546, 3861, 3893
Zero-point energy: 10.642 eV
Entropy at 298.15 K (vibrations below 60 cm^-1 counted as 60): 638.0 J/(mol K)
Rotational constants (GHz): 0.468, 0.197, 0.157